Calculated bond lengths and angles of C[C@]1(NO)[C@@H](N)NC[C@]1(C(=O)CCC(F)F)C(=O)c1nnno1 (isolated molecules, atoms numbered as in the SMILES, hydrogens last)

| bond | length (Å) |
| --- | --- |
| C1-C2 | 1.523 |
| C2-N3 | 1.481 |
| N3-O4 | 1.436 |
| C2-C5 | 1.576 |
| C5-N6 | 1.456 |
| C5-N7 | 1.466 |
| N7-C8 | 1.450 |
| C8-C9 | 1.556 |
| C9-C10 | 1.530 |
| C10=O11 | 1.214 |
| C10-C12 | 1.503 |
| C12-C13 | 1.517 |
| C13-C14 | 1.501 |
| C14-F15 | 1.364 |
| C14-F16 | 1.357 |
| C9-C17 | 1.517 |
| C17=O18 | 1.207 |
| C17-C19 | 1.505 |
| C19:N20 | 1.296 |
| N20:N21 | 1.379 |
| N21:N22 | 1.248 |
| N22:O23 | 1.422 |
| C9-C2 | 1.580 |
| O23:C19 | 1.317 |
| C1-H24 | 1.087 |
| C1-H25 | 1.085 |
| C1-H26 | 1.091 |
| N3-H27 | 1.016 |
| O4-H28 | 0.972 |
| C5-H29 | 1.088 |
| N6-H30 | 1.011 |
| N6-H31 | 1.014 |
| N7-H32 | 1.013 |
| C8-H33 | 1.090 |
| C8-H34 | 1.089 |
| C12-H35 | 1.092 |
| C12-H36 | 1.093 |
| C13-H37 | 1.089 |
| C13-H38 | 1.089 |
| C14-H39 | 1.090 |

| angle | value (degrees) |
| --- | --- |
| C1-C2-N3 | 111.1 |
| C1-C2-C5 | 112.4 |
| C1-C2-C9 | 115.3 |
| N3-C2-C5 | 109.0 |
| N3-C2-C9 | 105.2 |
| C5-C2-C9 | 103.2 |
| C2-N3-O4 | 109.3 |
| C2-C5-N6 | 111.4 |
| C2-C5-N7 | 107.6 |
| N6-C5-N7 | 111.7 |
| C5-N7-C8 | 104.8 |
| N7-C8-C9 | 105.3 |
| C8-C9-C10 | 117.3 |
| C8-C9-C17 | 104.2 |